Conformers (computed, gas phase, atoms numbered as in the SMILES, hydrogens last, ±0.004 eV)

**CC(=O)CCC[C@@H](Cl)[S@@](C)=O**

conformer: shape, ΔE (eV)
1: C1-C2-C4-C5 178°; C2-C4-C5-C6 -71°; C4-C5-C6-C7 180°; C5-C6-C7-Cl8 178°; C6-C7-S9-C10 -46°, 0.000
2: C1-C2-C4-C5 165°; C2-C4-C5-C6 -62°; C4-C5-C6-C7 -61°; C5-C6-C7-Cl8 86°; C6-C7-S9-C10 -57°, 0.002
3: C1-C2-C4-C5 171°; C2-C4-C5-C6 -71°; C4-C5-C6-C7 176°; C5-C6-C7-Cl8 62°; C6-C7-S9-C10 -177°, 0.011
4: C1-C2-C4-C5 85°; C2-C4-C5-C6 55°; C4-C5-C6-C7 51°; C5-C6-C7-Cl8 56°; C6-C7-S9-C10 -179°, 0.014
5: C1-C2-C4-C5 -178°; C2-C4-C5-C6 173°; C4-C5-C6-C7 63°; C5-C6-C7-Cl8 70°; C6-C7-S9-C10 -56°, 0.030

**CC(=O)CCC[C@@H](Cl)[S@](C)=O**

1: C1-C2-C4-C5 175°; C2-C4-C5-C6 -69°; C4-C5-C6-C7 -175°; C5-C6-C7-Cl8 -58°; C6-C7-S9-C10 165°, 0.000
2: C1-C2-C4-C5 169°; C2-C4-C5-C6 -73°; C4-C5-C6-C7 174°; C5-C6-C7-Cl8 63°; C6-C7-S9-C10 165°, 0.004
3: C1-C2-C4-C5 71°; C2-C4-C5-C6 51°; C4-C5-C6-C7 51°; C5-C6-C7-Cl8 58°; C6-C7-S9-C10 163°, 0.021
4: C1-C2-C4-C5 -166°; C2-C4-C5-C6 70°; C4-C5-C6-C7 69°; C5-C6-C7-Cl8 69°; C6-C7-S9-C10 173°, 0.027
5: C1-C2-C4-C5 179°; C2-C4-C5-C6 -83°; C4-C5-C6-C7 79°; C5-C6-C7-Cl8 71°; C6-C7-S9-C10 170°, 0.029

**N#CCC(=O)OCCCO**

1: C2-C3-C4-O5 169°; C3-C4-O6-C7 180°; C4-O6-C7-C8 96°; O6-C7-C8-C9 -66°; C7-C8-C9-O10 -59°; hydrogen bond O10-H···O5 2.02 Å, 0.000
2: C2-C3-C4-O5 126°; C3-C4-O6-C7 176°; C4-O6-C7-C8 -81°; O6-C7-C8-C9 -59°; C7-C8-C9-O10 -61°, 0.057
3: C2-C3-C4-O5 -17°; C3-C4-O6-C7 -169°; C4-O6-C7-C8 90°; O6-C7-C8-C9 -64°; C7-C8-C9-O10 74°, 0.085
4: C2-C3-C4-O5 -4°; C3-C4-O6-C7 179°; C4-O6-C7-C8 82°; O6-C7-C8-C9 62°; C7-C8-C9-O10 61°, 0.098

**CC[C@@H]1CC[C@H]([S@@](C)=O)C1**

1: C1-C2-C3-C4 180°; C5-C6-S7-C8 179°, 0.000
2: C1-C2-C3-C4 -65°; C5-C6-S7-C8 179°, 0.002
3: C1-C2-C3-C4 -179°; C5-C6-S7-C8 72°, 0.042
4: C1-C2-C3-C4 -64°; C5-C6-S7-C8 71°, 0.043
5: C1-C2-C3-C4 53°; C5-C6-S7-C8 178°, 0.053

**NS(=O)(=O)c1cc(Cl)nc([N+](=O)[O-])n1**

1: H15-N1-S2-O3 176°; N1-S2-C5-C6 140°; N9-C10-N11-O12 -142°, 0.000
2: H15-N1-S2-O3 129°; N1-S2-C5-C6 126°; N9-C10-N11-O12 -137°, 0.042
3: H15-N1-S2-O3 -4°; N1-S2-C5-C6 0°; N9-C10-N11-O12 -180°, 0.187

**CC#CC/C(=N\CCC#N)OC**

1: C3-C4-C5-N6 73°; C5-N6-C7-C8 -134°; N6-C7-C8-C9 67°; C4-C5-O11-C12 176°, 0.000
2: C3-C4-C5-N6 61°; C5-N6-C7-C8 -108°; N6-C7-C8-C9 179°; C4-C5-O11-C12 -179°, 0.017
3: C3-C4-C5-N6 71°; C5-N6-C7-C8 111°; N6-C7-C8-C9 -67°; C4-C5-O11-C12 180°, 0.017
4: C3-C4-C5-N6 71°; C5-N6-C7-C8 111°; N6-C7-C8-C9 -66°; C4-C5-O11-C12 -180°, 0.017